Computed binding of pairs of molecules (isolated molecules, best geometry found, against the relaxed molecules far apart, from a machine-learned potential, ±0.4 kJ/mol)

| pair | interaction energy (kJ/mol) | closest contact |
| --- | --- | --- |
| fluoroform, FC(F)F with cyclopentane, C1CCCC1 | -8 | H···H 2.40 Å |
| formate, O=C[O-] with cyclohexane, C1CCCCC1 | -14 | O···H 2.43 Å |
| C=CC#CC with fluorobenzene, Fc1ccccc1 | -14 | H···C 2.92 Å |
| CCCCl with bromomethane, CBr | -14 | H···H 2.88 Å |
| C=CCF with chloromethane, CCl | -15 | F···H 2.54 Å |
| furan, c1ccoc1 with dimethyl disulfide, CSSC | -15 | O···H 2.58 Å |
| NC1CCC1 with tetrahydrofuran, C1CCOC1 | -18 | H···O 2.10 Å |
| CC(=O)CCCl with benzene, c1ccccc1 | -24 | H···H 2.70 Å |
| O[C@@H](Cl)CS with methanol, CO | -24 | H···O 1.78 Å |
| N/C=C/N with methyl formate, COC=O | -26 | H···O 2.20 Å |
| O=CCOC=O with ammonia, N | -26 | O···H 2.20 Å |
| COC[C@@H](C)N with aniline, Nc1ccccc1 | -26 | O···H 2.06 Å |